Bond dissociation enthalpies of CC(F)OO (calculated, gas phase, 298.15 K, some bonds left out, from a machine-learned potential, ±1.7 kJ/mol)

bond	radicals formed	bond dissociation enthalpy (kJ/mol)
C-H	[CH2]C(F)OO + [H]	438
O-H	CC(F)O[O] + [H]	379
C-O	C[CH]F + [O]O	332
O-O	CC([O])F + [OH]	184